Electron affinities of radicals (computed, isolated molecules, 298.15 K, ±1.9 kJ/mol)

| radical | anion | electron affinity (kJ/mol) |
| --- | --- | --- |
| C=C[C](N(C)C)S(C)=O | C=C[C-](N(C)C)S(C)=O | 150 |
| C=C[C](N)S(C)=O | C=C[C-](N)S(C)=O | 121 |
| [CH2]S(=O)C(N)C=C | C=CC(N)S([CH2-])=O | 187 |
| C=C[C](OC)S(C)=O | C=C[C-](OC)S(C)=O | 157 |
| [CH2]S(=O)C(C=C)OC | C=CC(OC)S([CH2-])=O | 186 |
| C=CC[C](C=C)S(C)=O | C=CC[C-](C=C)S(C)=O | 150 |
| [CH2]S(=O)C(C=C)CC=C | C=CCC(C=C)S([CH2-])=O | 181 |
| C=C[C](C=O)SC#N | C=C[C-](C=O)SC#N | 281 |